**Bond strengths of O=C(O)N(Cc1ccccc1)C(F)F, computed (gas phase, 298.15 K, ±2 kJ/mol)**

| bond | radicals formed | bond dissociation enthalpy (kJ/mol) |
| --- | --- | --- |
| C-N | O=C(O)[N]C(F)F + benzyl radical, [CH2]c1ccccc1 | 356.0 |
| C-H | O=C(O)N([CH]c1ccccc1)C(F)F + hydrogen atom, [H] | 370.3 |
| C-C | [CH2]N(C(=O)O)C(F)F + phenyl radical, [c]1ccccc1 | 411.1 |
| C-N | O=[C]O + FC(F)[N]Cc1ccccc1 | 414.3 |
| C-N | O=C(O)[N]Cc1ccccc1 + F[CH]F | 421.6 |
| C-H | O=C(O)N(Cc1ccccc1)[C](F)F + hydrogen atom, [H] | 435.1 |
| C-O | O=[C]N(Cc1ccccc1)C(F)F + hydroxyl radical, [OH] | 451.5 |
| O-H | [O]C(=O)N(Cc1ccccc1)C(F)F + hydrogen atom, [H] | 460.8 |
| C-H | O=C(O)N(Cc1c[c]ccc1)C(F)F + hydrogen atom, [H] | 471.5 |
| C-H | O=C(O)N(Cc1cc[c]cc1)C(F)F + hydrogen atom, [H] | 472.0 |
| C-H | O=C(O)N(Cc1[c]cccc1)C(F)F + hydrogen atom, [H] | 473.0 |
| C-F | O=C(O)N([CH]F)Cc1ccccc1 + fluorine atom, [F] | 499.9 |